Calculated conformers (gas phase, atoms numbered as in the SMILES, hydrogens last, ±0.4 kJ/mol):

CN(C)[C@@H]1CCC[C@H](S(C)(=O)=O)N1

conformer: shape | energy above the lowest (kJ/mol)
1: C1-N2-C4-C5 -75°; C7-C8-S9-C10 -61°; N2 on C4 equatorial; S9 on C8 equatorial | 0.00
2: C1-N2-C4-C5 66°; C7-C8-S9-C10 -60°; N2 on C4 equatorial; S9 on C8 equatorial | 0.67
3: C1-N2-C4-C5 178°; C7-C8-S9-C10 -59°; N2 on C4 equatorial; S9 on C8 equatorial | 10.55
4: C1-N2-C4-C5 53°; C7-C8-S9-C10 74°; N2 on C4 equatorial; S9 on C8 equatorial | 11.85
5: C1-N2-C4-C5 65°; C7-C8-S9-C10 75°; N2 on C4 equatorial; S9 on C8 equatorial | 12.86

F[C@@H]1CN(S)CCO1

1: C3-N4-S5-H12 64°; F1 on C2 axial; S5 on N4 equatorial | 0.00
2: C3-N4-S5-H12 -64°; F1 on C2 axial; S5 on N4 axial | 5.76
3: C3-N4-S5-H12 -64°; F1 on C2 equatorial; S5 on N4 equatorial | 7.26
4: C3-N4-S5-H12 -117°; F1 on C2 axial; S5 on N4 equatorial | 9.82
5: C3-N4-S5-H12 67°; F1 on C2 equatorial; S5 on N4 axial | 18.57

C/N=C(\CSC)CC(C)=O

1: N2-C3-C4-S5 -112°; C3-C4-S5-C6 64°; N2-C3-C7-C8 -108°; C3-C7-C8-C9 173° | 0.00
2: N2-C3-C4-S5 -111°; C3-C4-S5-C6 63°; N2-C3-C7-C8 -94°; C3-C7-C8-C9 96° | 0.03
3: N2-C3-C4-S5 91°; C3-C4-S5-C6 168°; N2-C3-C7-C8 101°; C3-C7-C8-C9 -91° | 2.98

CC(C)[C@@H]1C[C@H](S)CCC1=O

1: C1-C2-C4-C5 52°; C5-C6-S7-H23 -61° | 0.00
2: C1-C2-C4-C5 53°; C5-C6-S7-H23 -180° | 1.10
3: C1-C2-C4-C5 -46°; C5-C6-S7-H23 -179° | 1.49
4: C1-C2-C4-C5 -170°; C5-C6-S7-H23 58° | 4.41
5: C1-C2-C4-C5 -170°; C5-C6-S7-H23 -179° | 4.54

C[C@@H](OCOc1cnon1)C(F)(F)F

1: C1-C2-O3-C4 -141°; C2-O3-C4-O5 69°; O3-C4-O5-C6 74°; C4-O5-C6-C7 -179°; C1-C2-C11-F12 -57° | 0.00
2: C1-C2-O3-C4 -115°; C2-O3-C4-O5 -69°; O3-C4-O5-C6 -74°; C4-O5-C6-C7 171°; C1-C2-C11-F12 61° | 3.18
3: C1-C2-O3-C4 -140°; C2-O3-C4-O5 69°; O3-C4-O5-C6 66°; C4-O5-C6-C7 -6°; C1-C2-C11-F12 -57° | 4.48
4: C1-C2-O3-C4 -90°; C2-O3-C4-O5 -75°; O3-C4-O5-C6 178°; C4-O5-C6-C7 180°; C1-C2-C11-F12 178° | 6.22
5: C1-C2-O3-C4 -90°; C2-O3-C4-O5 -67°; O3-C4-O5-C6 -69°; C4-O5-C6-C7 15°; C1-C2-C11-F12 -60° | 8.39

CC(C)c1cc(C(=O)C[N+](=O)[O-])c(C(F)F)c2c1SCN2

1: C1-C2-C4-C5 24°; C5-C6-C7-O8 150°; C6-C7-C9-N10 -47°; C7-C9-N10-O11 130°; C6-C13-C14-F15 109° | 0.00
2: C1-C2-C4-C5 -29°; C5-C6-C7-O8 -150°; C6-C7-C9-N10 47°; C7-C9-N10-O11 -130°; C6-C13-C14-F15 126° | 2.43
3: C1-C2-C4-C5 76°; C5-C6-C7-O8 -151°; C6-C7-C9-N10 46°; C7-C9-N10-O11 52°; C6-C13-C14-F15 -179° | 8.51
4: C1-C2-C4-C5 28°; C5-C6-C7-O8 144°; C6-C7-C9-N10 113°; C7-C9-N10-O11 110°; C6-C13-C14-F15 -175° | 12.54